Bonds broken and formed, computed (gas phase, 298.15 K, bond dissociation enthalpies in kcal/mol, from a machine-learned potential, ±0.5 kcal/mol)

SC1CCN(S)CC1 + Cl → SC1CCN(S)CC1Cl + [H][H]
Broken: C-H in SC1CCN(S)CC1 100.9, Cl-H in Cl 103.0
Formed: C-Cl in SC1CCN(S)CC1Cl 84.9, H-H in [H][H] 104.1
ΔH = 203.9 - 189.0 = 14.9 kcal/mol